Calculated positions (Å) and forces (eV/Å, ±0.009), distorted molecules. Atoms in the order of the SMILES, hydrogens last

**FC1=CCC1**

Energy above the relaxed shape: 0.130 eV

| atom | x (Å) | y (Å) | z (Å) | Fx (eV/Å) | Fy (eV/Å) | Fz (eV/Å) |
| --- | --- | --- | --- | --- | --- | --- |
| F1 | 0.480 | -1.313 | -1.904 | 0.525 | -0.984 | -1.380 |
| C2 | 0.123 | -0.576 | -0.911 | 0.059 | 1.003 | 2.173 |
| C3 | -1.023 | 0.000 | -0.559 | 0.068 | 0.583 | 0.079 |
| C4 | -0.388 | 0.579 | 0.713 | -0.679 | 0.063 | 0.396 |
| C5 | 0.918 | -0.144 | 0.328 | 0.432 | 1.281 | -2.077 |
| H6 | -1.991 | 0.090 | -1.025 | -0.052 | -0.010 | 0.071 |
| H7 | -0.290 | 1.676 | 0.783 | -0.112 | -0.471 | -0.205 |
| H8 | -0.848 | 0.209 | 1.636 | 0.150 | 0.100 | -0.157 |
| H9 | 1.778 | 0.537 | 0.122 | -0.649 | -0.444 | 0.069 |
| H10 | 1.262 | -0.925 | 0.935 | 0.258 | -1.119 | 1.032 |

**O[C@@H]1N[C@H]1S**

Energy above the relaxed shape: 0.701 eV

| atom | x (Å) | y (Å) | z (Å) | Fx (eV/Å) | Fy (eV/Å) | Fz (eV/Å) |
| --- | --- | --- | --- | --- | --- | --- |
| O1 | -1.956 | 0.678 | 0.262 | 0.017 | -1.233 | 2.719 |
| C2 | -0.797 | 0.172 | -0.324 | 0.141 | -0.253 | 0.143 |
| N3 | -0.281 | -1.008 | 0.310 | 2.520 | 0.367 | -1.549 |
| C4 | 0.623 | 0.388 | 0.226 | -4.743 | -1.205 | 1.859 |
| S5 | 1.882 | 0.581 | -0.848 | 1.679 | -0.058 | -1.230 |
| H6 | -2.096 | 0.191 | 1.186 | 0.720 | 1.469 | -3.063 |
| H7 | -0.902 | 0.165 | -1.409 | 0.035 | 0.141 | 0.198 |
| H8 | 0.192 | -1.613 | -0.438 | -1.016 | 0.948 | 1.339 |
| H9 | 0.598 | 0.855 | 1.211 | 0.321 | -0.221 | -0.289 |
| H10 | 2.732 | -0.196 | -0.170 | 0.326 | 0.046 | -0.126 |

**Nc1ccc(CC(=O)/C=C(/O)B(O)O)cc1**

Energy above the relaxed shape: 9.150 eV

| atom | x (Å) | y (Å) | z (Å) | Fx (eV/Å) | Fy (eV/Å) | Fz (eV/Å) |
| --- | --- | --- | --- | --- | --- | --- |
| N1 | 3.961 | -1.715 | -2.083 | 1.045 | 2.940 | -0.574 |
| C2 | 2.574 | -1.443 | -1.400 | 9.333 | -0.407 | -4.306 |
| C3 | 2.481 | -1.794 | -0.207 | 0.121 | -4.420 | 13.387 |
| C4 | 1.135 | -1.967 | 0.505 | 6.079 | 2.193 | -6.071 |
| C5 | 0.165 | -1.533 | -0.408 | -2.377 | -2.209 | 7.457 |
| C6 | -1.107 | -1.579 | 0.378 | -3.237 | -0.142 | -5.622 |
| C7 | -1.713 | -0.299 | 0.577 | -0.027 | 8.185 | -3.510 |
| O8 | -2.487 | 0.255 | -0.296 | -0.167 | -2.242 | 1.688 |
| C9 | -0.964 | 0.763 | 1.381 | -6.753 | -0.596 | -3.234 |
| C10 | -1.352 | 2.107 | 1.647 | -5.037 | -8.151 | -8.027 |
| O11 | -0.527 | 2.462 | 2.419 | 4.759 | 10.926 | 9.081 |
| B12 | -2.470 | 3.092 | 0.973 | 4.166 | -2.910 | 3.160 |
| O13 | -3.354 | 2.790 | 0.145 | -3.655 | 0.566 | -2.799 |
| O14 | -2.325 | 4.212 | 1.603 | -0.473 | 3.947 | 1.347 |
| C15 | 0.186 | -1.223 | -1.696 | 4.568 | -0.232 | 0.671 |
| C16 | 1.538 | -1.219 | -2.089 | -6.340 | 2.932 | -10.917 |
| H17 | 4.911 | -1.534 | -1.466 | -3.651 | -0.287 | -1.507 |
| H18 | 4.090 | -1.033 | -2.966 | -0.531 | -1.873 | 2.658 |
| H19 | 3.522 | -2.126 | 0.498 | -3.101 | 1.070 | -2.288 |
| H20 | 1.243 | -2.201 | 1.518 | -1.033 | -0.279 | 1.178 |
| H21 | -1.149 | -1.857 | 1.292 | 1.570 | -3.030 | 6.259 |
| H22 | -1.850 | -2.252 | -0.092 | 0.161 | 0.454 | -0.223 |
| H23 | -0.146 | 0.422 | 1.798 | 4.042 | -1.375 | 2.581 |
| H24 | -0.899 | 3.493 | 2.717 | 2.090 | -3.507 | -0.811 |
| H25 | -3.353 | 1.861 | 0.012 | 0.200 | -2.171 | -0.948 |
| H26 | -3.089 | 4.775 | 1.442 | 0.311 | 0.406 | 0.122 |
| H27 | -0.737 | -0.988 | -2.067 | -1.636 | 0.769 | -2.088 |
| H28 | 1.727 | -0.998 | -3.316 | -0.427 | -0.556 | 3.334 |

**COCN(OC(C)=O)C(=O)O**

Energy above the relaxed shape: 0.267 eV

| atom | x (Å) | y (Å) | z (Å) | Fx (eV/Å) | Fy (eV/Å) | Fz (eV/Å) |
| --- | --- | --- | --- | --- | --- | --- |
| C1 | 1.966 | 1.415 | 0.619 | -0.048 | 0.026 | -0.016 |
| O2 | 0.840 | 1.841 | -0.139 | 0.004 | 0.030 | 0.116 |
| C3 | 0.628 | 1.070 | -1.276 | 0.304 | -0.158 | -0.260 |
| N4 | 0.083 | -0.240 | -1.020 | 1.370 | 0.200 | -0.733 |
| O5 | -1.219 | -0.243 | -0.712 | -1.310 | -0.488 | 3.304 |
| C6 | -1.354 | -0.351 | 0.800 | 0.006 | 0.105 | -0.962 |
| C7 | -2.802 | -0.261 | 1.157 | 0.123 | 0.004 | -0.214 |
| O8 | -0.427 | -0.500 | 1.536 | -0.576 | 0.136 | -1.089 |
| C9 | 0.818 | -1.388 | -0.979 | -0.070 | 0.212 | -0.255 |
| O10 | 1.996 | -1.436 | -1.240 | 0.126 | -0.047 | 0.098 |
| O11 | 0.065 | -2.456 | -0.666 | -0.061 | -0.034 | 0.037 |
| H12 | 2.859 | 1.387 | -0.009 | 0.006 | -0.005 | -0.002 |
| H13 | 2.097 | 2.144 | 1.412 | 0.001 | -0.006 | -0.002 |
| H14 | 1.796 | 0.431 | 1.053 | 0.023 | 0.000 | -0.007 |
| H15 | -0.098 | 1.609 | -1.880 | 0.008 | -0.048 | 0.016 |
| H16 | 1.549 | 0.896 | -1.835 | 0.033 | 0.089 | 0.029 |
| H17 | -3.361 | -1.017 | 0.612 | 0.009 | -0.009 | -0.026 |
| H18 | -3.187 | 0.714 | 0.869 | 0.016 | 0.008 | -0.021 |
| H19 | -2.912 | -0.406 | 2.226 | 0.017 | -0.003 | 0.002 |
| H20 | 0.678 | -3.198 | -0.661 | 0.017 | -0.009 | -0.015 |

**C=CCCC(O)(O)C(C)(C)C**

Energy above the relaxed shape: 6.112 eV

| atom | x (Å) | y (Å) | z (Å) | Fx (eV/Å) | Fy (eV/Å) | Fz (eV/Å) |
| --- | --- | --- | --- | --- | --- | --- |
| C1 | 1.413 | 3.340 | 1.183 | 4.198 | 19.388 | -8.781 |
| C2 | 1.382 | 2.285 | 1.605 | -1.558 | -19.114 | 9.601 |
| C3 | 0.109 | 1.546 | 1.979 | -3.053 | 2.317 | -6.942 |
| C4 | -0.003 | 0.174 | 1.397 | -2.312 | 1.636 | -5.203 |
| C5 | -0.141 | 0.017 | -0.230 | 1.127 | 5.071 | 0.274 |
| O6 | 1.102 | 0.578 | -0.770 | -1.714 | -4.156 | -2.019 |
| O7 | -1.222 | 1.085 | -0.596 | 1.276 | -2.001 | -1.759 |
| C8 | -0.325 | -1.331 | -0.909 | -3.098 | 0.930 | 1.894 |
| C9 | -1.806 | -1.943 | -0.301 | 2.478 | 3.728 | -2.950 |
| C10 | 0.759 | -2.246 | -0.512 | -0.741 | -1.172 | -2.637 |
| C11 | -0.413 | -1.193 | -2.409 | -7.387 | -3.913 | 3.053 |
| H12 | 2.510 | 3.896 | 0.994 | -2.984 | -1.295 | 0.462 |
| H13 | 0.570 | 3.904 | 0.744 | 0.413 | -0.350 | 0.658 |
| H14 | 2.160 | 1.606 | 2.041 | 0.314 | 1.284 | -0.831 |
| H15 | -0.073 | 1.369 | 2.932 | -0.340 | 0.153 | 4.694 |
| H16 | -0.902 | 2.193 | 1.475 | 2.869 | -1.726 | 1.723 |
| H17 | -0.841 | -0.341 | 1.643 | -2.843 | -1.004 | 1.694 |
| H18 | 0.723 | -0.454 | 1.590 | 4.211 | -2.779 | 1.344 |
| H19 | 1.339 | 1.335 | -0.338 | 0.539 | 2.970 | 1.831 |
| H20 | -1.224 | 1.154 | -1.619 | 0.189 | -0.314 | 2.637 |
| H21 | -2.559 | -1.100 | -0.382 | 0.738 | -1.551 | 0.246 |
| H22 | -1.485 | -2.255 | 0.613 | -0.022 | -0.559 | 2.961 |
| H23 | -1.885 | -2.796 | -0.896 | -1.112 | -1.244 | -1.091 |
| H24 | 0.917 | -2.387 | 0.483 | -0.212 | -0.728 | 2.873 |
| H25 | 1.660 | -1.859 | -0.847 | 1.878 | 0.736 | -0.978 |
| H26 | 0.573 | -3.170 | -1.083 | 0.305 | -0.095 | 0.670 |
| H27 | -0.629 | -2.220 | -2.793 | 0.786 | 0.998 | -0.310 |
| H28 | 0.166 | -0.593 | -2.850 | 5.768 | 3.615 | -3.368 |
| H29 | -1.369 | -0.626 | -2.616 | 0.289 | -0.827 | 0.256 |

**C=C(/C=C/C(C)=O)c1ccc(OC)cc1**

Energy above the relaxed shape: 10.885 eV

| atom | x (Å) | y (Å) | z (Å) | Fx (eV/Å) | Fy (eV/Å) | Fz (eV/Å) |
| --- | --- | --- | --- | --- | --- | --- |
| C1 | -1.234 | -2.633 | -0.459 | 1.659 | 1.191 | -2.434 |
| C2 | -0.810 | -1.450 | 0.028 | -2.460 | -3.589 | 4.781 |
| C3 | -0.757 | -1.331 | 1.599 | -3.766 | -6.937 | -3.236 |
| C4 | -0.403 | -0.510 | 2.471 | 5.334 | 7.978 | -0.711 |
| C5 | -0.260 | -0.502 | 3.939 | -1.506 | 4.361 | -3.141 |
| C6 | -1.159 | -1.473 | 4.442 | 5.279 | -5.384 | 7.868 |
| O7 | 0.128 | 0.598 | 4.351 | 0.308 | -2.039 | 1.409 |
| C8 | -0.388 | -0.516 | -0.873 | 1.146 | 5.799 | 3.319 |
| C9 | -0.655 | 1.012 | -0.418 | -7.640 | -18.163 | 9.481 |
| C10 | -0.408 | 1.913 | -1.063 | 6.582 | 17.793 | -13.746 |
| C11 | 0.691 | 1.757 | -2.353 | -7.051 | -4.553 | 9.609 |
| O12 | 0.939 | 2.811 | -2.899 | 2.749 | 5.645 | -4.542 |
| C13 | 2.032 | 2.746 | -3.789 | 3.904 | 0.059 | -2.752 |
| C14 | 1.098 | 0.529 | -2.261 | 6.323 | -3.415 | -3.924 |
| C15 | 0.780 | -0.695 | -1.435 | -3.598 | 12.165 | -2.345 |
| H16 | -1.558 | -3.455 | 0.081 | -0.451 | -1.293 | 1.040 |
| H17 | -0.958 | -2.746 | -1.554 | -1.124 | -0.198 | 1.265 |
| H18 | -1.187 | -2.272 | 2.180 | 0.682 | 1.099 | -2.063 |
| H19 | 0.072 | 0.521 | 1.959 | -1.121 | -2.368 | 1.734 |
| H20 | -0.681 | -2.563 | 4.160 | -1.316 | 2.475 | 0.645 |
| H21 | -1.105 | -1.497 | 5.740 | -0.295 | 0.113 | -3.684 |
| H22 | -2.113 | -1.477 | 4.183 | -3.949 | 0.503 | -1.508 |
| H23 | -1.536 | 0.961 | 0.267 | 1.141 | 0.506 | 0.040 |
| H24 | -0.707 | 3.013 | -0.991 | 0.214 | -1.672 | 0.343 |
| H25 | 1.960 | 2.004 | -4.681 | -0.762 | 1.033 | 1.592 |
| H26 | 3.068 | 2.383 | -3.325 | -2.374 | 0.852 | -0.178 |
| H27 | 2.296 | 3.752 | -4.310 | -1.085 | -1.474 | 1.407 |
| H28 | 1.999 | 0.479 | -3.041 | -1.502 | -1.028 | 1.633 |
| H29 | 1.113 | -1.518 | -1.597 | 4.679 | -9.456 | -1.901 |